# Conformers, calculated (isolated molecules, atoms numbered as in the SMILES, hydrogens last, machine-learned potential, ±0.4 kJ/mol)

## CC(=O)/C=C\C=C\S(C)(=O)=O

{"conformer": "1", "shape": "C1-C2-C4-C5 -165°; C4-C5-C6-C7 -175°; C6-C7-S8-C9 -107°", "relative_energy_kj_per_mol": 0.0}
{"conformer": "2", "shape": "C1-C2-C4-C5 -6°; C4-C5-C6-C7 178°; C6-C7-S8-C9 -116°", "relative_energy_kj_per_mol": 4.8}

## CC(=O)/C=C/C=C/[S@](C)=O

{"conformer": "1", "shape": "C1-C2-C4-C5 -179°; C4-C5-C6-C7 179°; C6-C7-S8-C9 119°", "relative_energy_kj_per_mol": 0.0}
{"conformer": "2", "shape": "C1-C2-C4-C5 0°; C4-C5-C6-C7 179°; C6-C7-S8-C9 119°", "relative_energy_kj_per_mol": 0.8}
{"conformer": "3", "shape": "C1-C2-C4-C5 1°; C4-C5-C6-C7 -178°; C6-C7-S8-C9 -119°", "relative_energy_kj_per_mol": 8.1}
{"conformer": "4", "shape": "C1-C2-C4-C5 179°; C4-C5-C6-C7 -179°; C6-C7-S8-C9 -120°", "relative_energy_kj_per_mol": 8.9}
{"conformer": "5", "shape": "C1-C2-C4-C5 3°; C4-C5-C6-C7 -25°; C6-C7-S8-C9 119°", "relative_energy_kj_per_mol": 11.0}

## CC(=O)/C=C\C=C/[S@](C)=O

{"conformer": "1", "shape": "C1-C2-C4-C5 -171°; C4-C5-C6-C7 -177°; C6-C7-S8-C9 121°", "relative_energy_kj_per_mol": 0.0}
{"conformer": "2", "shape": "C1-C2-C4-C5 174°; C4-C5-C6-C7 172°; C6-C7-S8-C9 -111°", "relative_energy_kj_per_mol": 2.1}
{"conformer": "3", "shape": "C1-C2-C4-C5 0°; C4-C5-C6-C7 172°; C6-C7-S8-C9 -111°", "relative_energy_kj_per_mol": 13.3}

## CC(=O)/C=C\C=C\[S@](C)=O

{"conformer": "1", "shape": "C1-C2-C4-C5 -179°; C4-C5-C6-C7 178°; C6-C7-S8-C9 118°", "relative_energy_kj_per_mol": 0.0}
{"conformer": "2", "shape": "C1-C2-C4-C5 5°; C4-C5-C6-C7 177°; C6-C7-S8-C9 117°", "relative_energy_kj_per_mol": 1.2}
{"conformer": "3", "shape": "C1-C2-C4-C5 -175°; C4-C5-C6-C7 -177°; C6-C7-S8-C9 -111°", "relative_energy_kj_per_mol": 1.8}
{"conformer": "4", "shape": "C1-C2-C4-C5 -4°; C4-C5-C6-C7 -179°; C6-C7-S8-C9 -120°", "relative_energy_kj_per_mol": 11.6}

## CC(=O)/C=C\C=C\c1ccc(C#N)cc1

{"conformer": "1", "shape": "C1-C2-C4-C5 -179°; C4-C5-C6-C7 180°; C6-C7-C8-C9 176°", "relative_energy_kj_per_mol": 0.0}
{"conformer": "2", "shape": "C1-C2-C4-C5 1°; C4-C5-C6-C7 -180°; C6-C7-C8-C9 6°", "relative_energy_kj_per_mol": 12.2}
{"conformer": "3", "shape": "C1-C2-C4-C5 -158°; C4-C5-C6-C7 -21°; C6-C7-C8-C9 178°", "relative_energy_kj_per_mol": 23.9}
{"conformer": "4", "shape": "C1-C2-C4-C5 -56°; C4-C5-C6-C7 -35°; C6-C7-C8-C9 168°", "relative_energy_kj_per_mol": 27.3}
{"conformer": "5", "shape": "C1-C2-C4-C5 -41°; C4-C5-C6-C7 -40°; C6-C7-C8-C9 171°", "relative_energy_kj_per_mol": 27.8}

## CC(=O)/C=C/C=C/c1ccc(C(F)(F)F)cc1

{"conformer": "1", "shape": "C1-C2-C4-C5 0°; C4-C5-C6-C7 180°; C6-C7-C8-C9 -6°; C10-C11-C12-F13 16°", "relative_energy_kj_per_mol": 0.0}
{"conformer": "2", "shape": "C1-C2-C4-C5 180°; C4-C5-C6-C7 -180°; C6-C7-C8-C9 -3°; C10-C11-C12-F13 -157°", "relative_energy_kj_per_mol": 0.5}
{"conformer": "3", "shape": "C1-C2-C4-C5 -2°; C4-C5-C6-C7 26°; C6-C7-C8-C9 -166°; C10-C11-C12-F13 -73°", "relative_energy_kj_per_mol": 13.6}
{"conformer": "4", "shape": "C1-C2-C4-C5 177°; C4-C5-C6-C7 21°; C6-C7-C8-C9 178°; C10-C11-C12-F13 171°", "relative_energy_kj_per_mol": 15.2}